Tautomeric equilibria (calculated, isolated molecules, 298.15 K, from a machine-learned potential, ±3 kJ/mol)

| tautomer A | tautomer B | ΔH (A to B) (kJ/mol) | ΔG (A to B) (kJ/mol) |
| --- | --- | --- | --- |
| C=Cc1cccc(C(O)=CCc2ccccc2)c1 | C=Cc1cccc(C(=O)CCc2ccccc2)c1 | -51 | -49 |